Proton affinities, calculated (gas phase, 298.15 K, machine-learned potential, ±0.6 kcal/mol):

O=C(CCCO)SCc1ccco1

ion formed: atom, proton affinity (kcal/mol)
OCCCC(=[OH+])SCc1ccco1: O, 210.7
O=C(CCCO)[SH+]Cc1ccco1: S, 198.8

NS(=O)(=O)C1(CO)CC2CCOC2N1

NS(=O)(=O)C1(CO)CC2CCOC2[NH2+]1: N, 222.3

O=C(O)c1cc(Br)n[nH]1

O=C(O)c1cc(Br)[nH+][nH]1: N, 204.5
OC(=[OH+])c1cc(Br)n[nH]1: O, 185.7

CC(C)(C)COC(=O)C(N)C1CC1

CC(C)(C)COC(=O)C([NH3+])C1CC1: N, 224.2
CC(C)(C)COC(=[OH+])C(N)C1CC1: O, 216.1